Isomers of C7H7NO5, computed (isolated molecules, 298.15 K, from a machine-learned potential, ±2 kJ/mol)

isomer: ΔH relative to the lowest isomer listed (kJ/mol)
- CC(=O)O[C@H]1C(=O)NC(=O)[C@@H]1C=O: 0
- O=C(O)CN(C(=O)O)c1ccco1: 35
- NC(=O)c1cc(CO)oc1C(=O)O: 37
- COC(=O)c1coc(OC(C)=O)n1: 100
- COC(=O)c1coc(C(=O)OC)n1: 119
- COC(=O)c1cnc(C(=O)OC)o1: 121
- CC(=O)Oc1cc(CC(=O)O)on1: 150
- COC(=O)c1cc(OC(C)=O)no1: 208
- CC(=O)ON(C(=O)O)c1ccco1: 214
- CC(=O)Nc1ccc(C(=O)OO)o1: 301
- O=C(C[N+](=O)[O-])[C@H](O)c1ccco1: 439